Geometry and vibrations, calculated (gas phase, Å, at the energy minimum):

C[C@H]1CCC[C@@H](S(C)(=O)=O)O1, C7H14O3S

25
C7H14O3S
C -1.85 -1.86 0.87
C -0.89 -0.71 1.01
C 0.34 -1.05 1.83
C 1.33 0.11 1.83
C 1.65 0.53 0.40
C 0.35 0.77 -0.34
S 0.71 1.13 -2.07
C -0.89 1.20 -2.81
O 1.42 0.02 -2.63
O 1.28 2.45 -2.09
O -0.51 -0.34 -0.32
H -2.71 -1.57 0.27
H -2.20 -2.18 1.85
H -1.35 -2.70 0.39
H -1.39 0.15 1.46
H 0.04 -1.30 2.84
H 0.81 -1.93 1.39
H 0.89 0.96 2.37
H 2.24 -0.16 2.36
H 2.26 1.43 0.37
H 2.19 -0.26 -0.11
H -0.16 1.67 0.04
H -0.72 1.44 -3.85
H -1.48 1.98 -2.33
H -1.36 0.22 -2.71

Harmonic vibrations (cm^-1): 51, 94, 128, 160, 185, 224, 242, 266, 271, 292, 340, 360, 433, 478, 489, 510, 545, 556, 768, 800, 821, 866, 907, 915, 945, 972, 987, 988, 1016, 1070, 1120, 1142, 1152, 1182, 1182, 1218, 1235, 1288, 1297, 1338, 1343, 1348, 1375, 1381, 1391, 1398, 1409, 1427, 1457, 1465, 1480, 1490, 1494, 1504, 1508, 2970, 2993, 3028, 3037, 3048, 3058, 3066, 3089, 3095, 3118, 3130, 3135, 3169, 3189
Zero-point energy: 559 kJ/mol
Entropy at 298.15 K (vibrations below 60 cm^-1 counted as 60): 438.7 J/(mol K)
Rotational constants (GHz): 1.705, 0.688, 0.562

OCC[C@H]1CC[C@@H](CO)Cc2[nH]cnc21, C11H18N2O2

33
C11H18N2O2
O -0.75 -3.71 1.49
C 0.47 -3.00 1.37
C 0.36 -1.55 1.82
C -0.81 -0.81 1.15
C -0.87 0.67 1.56
C 0.26 1.58 1.07
C 0.18 1.99 -0.41
C 1.04 3.22 -0.62
O 0.94 3.63 -1.98
C 0.63 0.89 -1.37
C -0.24 -0.32 -1.34
N -0.56 -1.01 -2.49
C -1.31 -2.09 -2.14
N -1.50 -2.13 -0.84
C -0.84 -1.03 -0.33
H -1.29 -3.44 0.74
H 0.84 -3.04 0.34
H 1.20 -3.52 2.00
H 0.22 -1.51 2.90
H 1.31 -1.05 1.59
H -1.72 -1.27 1.53
H -0.88 0.70 2.65
H -1.82 1.09 1.23
H 1.23 1.13 1.26
H 0.22 2.49 1.67
H -0.85 2.26 -0.65
H 0.70 4.02 0.04
H 2.08 2.99 -0.36
H 1.46 4.42 -2.10
H 1.66 0.62 -1.12
H 0.64 1.30 -2.38
H -0.30 -0.75 -3.42
H -1.70 -2.79 -2.86

Harmonic vibrations (cm^-1): 46, 76, 97, 119, 129, 170, 180, 199, 243, 265, 272, 299, 315, 346, 411, 426, 437, 482, 526, 532, 568, 642, 665, 671, 731, 768, 816, 823, 854, 878, 899, 915, 948, 962, 976, 1041, 1050, 1065, 1098, 1100, 1109, 1122, 1133, 1144, 1162, 1184, 1221, 1225, 1241, 1249, 1254, 1270, 1288, 1301, 1326, 1332, 1343, 1376, 1386, 1389, 1402, 1410, 1418, 1427, 1454, 1456, 1478, 1486, 1487, 1496, 1499, 1510, 1523, 1530, 1646, 2991, 3000, 3010, 3014, 3019, 3025, 3029, 3045, 3053, 3059, 3069, 3073, 3084, 3088, 3263, 3667, 3683, 3863
Zero-point energy: 762 kJ/mol
Entropy at 298.15 K (vibrations below 60 cm^-1 counted as 60): 490.2 J/(mol K)
Rotational constants (GHz): 1.004, 0.406, 0.320

O=C(Nc1ncncn1)Nc1c[nH]cc1C(F)(F)F, C9H7F3N6O

26
C9H7F3N6O
O 2.73 0.91 0.27
C 1.53 0.87 0.45
N 0.95 1.82 1.31
C -0.34 2.01 1.71
N -1.31 1.23 1.25
C -2.52 1.51 1.71
N -2.83 2.48 2.57
C -1.77 3.20 2.95
N -0.51 3.03 2.58
N 0.68 -0.00 -0.13
C 1.10 -1.00 -1.01
C 2.37 -1.30 -1.44
N 2.26 -2.37 -2.30
C 0.96 -2.75 -2.42
C 0.21 -1.92 -1.63
C -1.26 -1.98 -1.47
F -1.86 -0.84 -1.87
F -1.80 -2.98 -2.17
F -1.62 -2.14 -0.18
H 1.63 2.45 1.72
H -3.33 0.89 1.35
H -1.96 4.01 3.65
H -0.30 0.08 0.12
H 3.30 -0.84 -1.21
H 3.03 -2.80 -2.77
H 0.66 -3.57 -3.05

Harmonic vibrations (cm^-1): 15, 32, 44, 52, 93, 110, 124, 142, 210, 218, 267, 294, 313, 364, 387, 410, 417, 475, 501, 556, 569, 584, 633, 640, 645, 682, 693, 700, 709, 746, 760, 779, 819, 836, 859, 921, 922, 991, 1004, 1028, 1050, 1075, 1095, 1151, 1155, 1168, 1188, 1195, 1244, 1265, 1308, 1319, 1374, 1391, 1424, 1438, 1449, 1496, 1542, 1574, 1614, 1620, 1647, 1656, 1778, 3194, 3197, 3287, 3316, 3450, 3623, 3696
Zero-point energy: 470 kJ/mol
Entropy at 298.15 K (vibrations below 60 cm^-1 counted as 60): 531.5 J/(mol K)
Rotational constants (GHz): 0.633, 0.252, 0.186

C=C/C(O)=C/C(C)=O, C6H8O2

16
C6H8O2
C 1.94 -0.32 2.62
C 1.42 -0.70 1.45
C 0.41 0.09 0.74
O 0.03 1.21 1.34
C -0.10 -0.31 -0.46
C -1.09 0.48 -1.15
C -1.60 -0.01 -2.47
O -1.52 1.55 -0.68
H 1.62 0.60 3.09
H 2.67 -0.93 3.12
H 1.72 -1.62 0.97
H -0.64 1.62 0.73
H 0.25 -1.23 -0.90
H -2.03 -1.00 -2.36
H -0.77 -0.10 -3.18
H -2.34 0.67 -2.87

Harmonic vibrations (cm^-1): 62, 83, 137, 180, 205, 314, 363, 413, 506, 572, 616, 682, 760, 811, 905, 932, 943, 967, 1006, 1008, 1050, 1065, 1186, 1267, 1323, 1394, 1420, 1446, 1468, 1480, 1485, 1628, 1670, 1709, 3048, 3118, 3165, 3167, 3192, 3218, 3220, 3263
Zero-point energy: 338 kJ/mol
Entropy at 298.15 K (vibrations below 60 cm^-1 counted as 60): 379.2 J/(mol K)
Rotational constants (GHz): 5.780, 1.131, 0.951

CS[C@H]1CCC=C[C@H]1[N+](=O)[O-], C7H11NO2S

22
C7H11NO2S
C 1.25 -0.74 -2.73
S 1.16 -1.58 -1.14
C -0.12 -0.60 -0.32
C -0.45 -1.25 1.01
C -1.64 -0.54 1.66
C -1.53 0.95 1.58
C -0.68 1.59 0.79
C 0.24 0.89 -0.16
N 1.67 1.05 0.30
O 2.46 1.52 -0.51
O 1.95 0.69 1.43
H 0.27 -0.70 -3.20
H 1.91 -1.34 -3.36
H 1.68 0.26 -2.63
H -1.01 -0.61 -0.96
H 0.42 -1.18 1.67
H -0.67 -2.30 0.85
H -1.74 -0.85 2.70
H -2.57 -0.85 1.16
H -2.19 1.53 2.22
H -0.63 2.68 0.79
H 0.24 1.38 -1.13

Harmonic vibrations (cm^-1): 64, 91, 94, 136, 150, 197, 210, 251, 294, 365, 389, 418, 438, 568, 646, 705, 741, 743, 784, 826, 882, 899, 937, 967, 983, 996, 1002, 1016, 1062, 1084, 1129, 1176, 1213, 1250, 1278, 1310, 1341, 1355, 1361, 1381, 1391, 1397, 1431, 1476, 1480, 1498, 1499, 1615, 1707, 3021, 3024, 3042, 3063, 3078, 3115, 3116, 3133, 3147, 3164, 3185
Zero-point energy: 468 kJ/mol
Entropy at 298.15 K (vibrations below 60 cm^-1 counted as 60): 433.7 J/(mol K)
Rotational constants (GHz): 1.320, 0.895, 0.670